## Calculated geometry (isolated molecules, Å, at the energy minimum)

### CSC/C=N\CSC, C5H11NS2

Rotational constants (GHz): 2.821, 0.697, 0.610

19
CSC/C=N\CSC C5H11NS2
C -1.5709 1.9602 0.0737
S -0.8083 2.6002 -1.4273
C 0.7335 1.6499 -1.4061
C 0.4392 0.1897 -1.5881
N 0.5330 -0.7730 -0.7609
C 1.0001 -0.5525 0.5909
S -0.2094 -1.1472 1.7915
C -0.1591 -2.9023 1.3917
H -2.5525 2.4223 0.1426
H -1.6874 0.8797 0.0289
H -0.9891 2.2332 0.9523
H 1.2965 2.0097 -2.2674
H 1.3021 1.8793 -0.5091
H 0.0475 -0.0633 -2.5720
H 1.9240 -1.1152 0.7257
H 1.1847 0.4878 0.8639
H -0.9183 -3.3888 1.9984
H 0.8155 -3.3219 1.6326
H -0.3812 -3.0478 0.3386

### CN(CC(=O)O)C(=O)CBr, C5H8BrNO3

Rotational constants (GHz): 2.682, 0.392, 0.376

18
CN(CC(=O)O)C(=O)CBr C5H8BrNO3
C -0.2172 -1.1553 -1.1065
N 0.2038 -0.4699 0.1029
C -0.7627 -0.3579 1.1618
C -1.7504 0.7609 0.9024
O -1.7938 1.4315 -0.0927
O -2.6001 0.9002 1.9342
C 1.2392 0.4153 0.1502
O 1.4220 1.1514 1.1046
C 2.1827 0.4660 -1.0306
Br 3.3229 -1.1075 -1.0932
H -0.7400 -2.0662 -0.8217
H -0.8881 -0.5346 -1.7028
H 0.6448 -1.4462 -1.6973
H -1.3159 -1.2916 1.2580
H -0.2599 -0.1553 2.1040
H -3.1971 1.6238 1.7052
H 2.8385 1.3150 -0.8926
H 1.6714 0.5205 -1.9859

### C[C@H]1CCC[C@H]1NC(=O)c1cnnnc1, C10H14N4O

Rotational constants (GHz): 1.312, 0.317, 0.296

29
C[C@H]1CCC[C@H]1NC(=O)c1cnnnc1 C10H14N4O
C -1.6980 -1.7021 0.7338
C -0.2349 -1.7708 1.1263
C 0.6645 -2.4657 0.0972
C 2.0969 -1.9603 0.3823
C 1.9352 -0.8180 1.4109
C 0.4645 -0.4191 1.3308
N 0.2567 0.4751 0.1973
C -0.7015 1.4277 0.1995
O -1.4799 1.6119 1.1189
C -0.7664 2.2848 -1.0289
C -1.3532 3.5379 -0.9573
N -1.4395 4.3444 -2.0147
N -0.9696 3.9413 -3.1877
N -0.4334 2.7456 -3.3410
C -0.3278 1.9270 -2.2888
H -2.2925 -1.1981 1.4938
H -2.1006 -2.7041 0.5871
H -1.8198 -1.1567 -0.2028
H -0.1441 -2.2982 2.0812
H 0.3474 -2.1723 -0.9062
H 0.5816 -3.5498 0.1495
H 2.5742 -1.6054 -0.5313
H 2.7347 -2.7483 0.7768
H 2.1338 -1.1859 2.4166
H 2.6041 0.0234 1.2348
H 0.1028 0.1042 2.2135
H 0.9245 0.4646 -0.5532
H -1.7641 3.9074 -0.0287
H 0.1046 0.9594 -2.5096

### CC(=O)NC[C@](N)(O)Br, C4H9BrN2O2

Rotational constants (GHz): 1.627, 0.810, 0.652

18
CC(=O)NC[C@](N)(O)Br C4H9BrN2O2
C 2.8380 -0.6121 -0.3302
C 1.4248 -0.2050 -0.6342
O 1.1752 0.7408 -1.3799
N 0.4491 -0.9309 -0.0504
C -0.9524 -0.6345 -0.2292
C -1.4501 0.6929 0.3426
N -2.8467 0.7151 0.4331
O -1.0234 1.7930 -0.2968
Br -0.6470 0.7081 2.3242
H 3.3637 -0.7591 -1.2703
H 2.8996 -1.5171 0.2680
H 3.3211 0.2063 0.1992
H 0.7043 -1.5272 0.7156
H -1.1813 -0.6006 -1.2955
H -1.5267 -1.4378 0.2227
H -3.1941 0.1232 1.1719
H -3.1717 1.6621 0.5677
H -0.1824 1.5827 -0.7584

### CC[C@](C)(N)c1c(C=O)nnnc1C(=O)O[C@@](NC)(NO)P(C)C, C13H23N6O4P

Rotational constants (GHz): 0.421, 0.143, 0.131

47
CC[C@](C)(N)c1c(C=O)nnnc1C(=O)O[C@@](NC)(NO)P(C)C C13H23N6O4P
C -0.1201 2.6203 -0.6871
C 0.9257 2.1488 0.3149
C 0.4988 2.1842 1.7912
C 0.2377 3.6494 2.1545
N 1.6304 1.7033 2.5859
C -0.7449 1.3208 2.0479
C -1.6850 1.5360 3.0640
C -1.4919 2.2955 4.3406
O -0.4204 2.4632 4.8704
N -2.8874 0.9418 3.0851
N -3.2132 0.0494 2.1805
N -2.2871 -0.4054 1.3603
C -1.0878 0.1833 1.3044
C -0.1181 -0.6002 0.4569
O 0.8834 -1.0731 0.9591
O -0.5247 -0.7244 -0.7797
C 0.2293 -1.5916 -1.8257
N -0.2786 -1.1785 -3.0670
C -1.7209 -1.2808 -3.2639
N 1.6345 -1.3748 -1.7658
O 1.9291 -0.0058 -2.1021
P -0.2364 -3.3911 -1.4681
C 0.4419 -4.1105 -3.0138
C 1.0960 -3.9229 -0.3218
H 0.2785 2.5361 -1.6968
H -0.3944 3.6613 -0.5219
H -1.0307 2.0218 -0.6493
H 1.8035 2.7935 0.2611
H 1.2883 1.1624 0.0403
H 0.2721 3.8139 3.2246
H 1.0190 4.2572 1.7023
H -0.7252 3.9905 1.7745
H 1.8229 0.7334 2.3600
H 1.3989 1.7528 3.5716
H -2.4368 2.5933 4.8159
H 0.0550 -0.2421 -3.2523
H -2.0270 -2.3249 -3.2591
H -2.2973 -0.7531 -2.5029
H -1.9536 -0.8679 -4.2420
H 1.9221 -1.4593 -0.7965
H 2.5545 -0.1049 -2.8241
H 1.4547 -3.7593 -3.2045
H -0.1912 -3.8566 -3.8602
H 0.4472 -5.1945 -2.8969
H 0.9785 -5.0015 -0.2129
H 0.9758 -3.4666 0.6564
H 2.0949 -3.7225 -0.7078

### OCCc1ncco1, C5H7NO2

Rotational constants (GHz): 5.259, 1.446, 1.184

15
OCCc1ncco1 C5H7NO2
O 0.2241 2.4567 -0.0694
C 1.1752 1.6038 0.5271
C 0.5345 0.3840 1.1758
C -0.1557 -0.4617 0.1679
N -0.4621 -0.1499 -1.0506
C -1.1083 -1.2771 -1.5509
C -1.1537 -2.2149 -0.5854
O -0.5439 -1.7055 0.5293
H -0.1909 1.9418 -0.7715
H 1.9210 1.2771 -0.2035
H 1.6838 2.1882 1.2906
H -0.1899 0.7067 1.9257
H 1.2898 -0.2164 1.6853
H -1.4844 -1.3199 -2.5559
H -1.5396 -3.2128 -0.5144